Bond dissociation enthalpies (calculated, isolated molecules, 298.15 K, machine-learned potential, ±0.02 eV):

**C=CC(CCl)SC=CCl**

bond	radicals formed	bond dissociation enthalpy (eV)
C-H	[CH]=CC(CCl)SC=CCl + [H]	4.817
C-H	C=[C]C(CCl)SC=CCl + [H]	4.743
C-H	C=CC(CCl)SC=[C]Cl + [H]	4.733
C-H	C=CC(CCl)S[C]=CCl + [H]	4.519
C-H	C=CC([CH]Cl)SC=CCl + [H]	4.230
C-Cl	[CH]=CSC(C=C)CCl + [Cl]	4.122
C-C	[CH]=C + ClC=CS[CH]CCl	4.076
C-S	C=CC([S])CCl + [CH]=CCl	3.791
C-Cl	[CH2]C(C=C)SC=CCl + [Cl]	3.609
C-H	C=C[C](CCl)SC=CCl + [H]	3.533
C-C	C=C[CH]SC=CCl + [CH2]Cl	3.024
C-S	C=C[CH]CCl + [S]C=CCl	2.262

**C=CC(CF)SC=Cc1ccncc1**

bond	radicals formed	bond dissociation enthalpy (eV)
C-C	[CH]=CSC(C=C)CF + [c]1ccncc1	5.061
C-H	[CH]=CC(CF)SC=Cc1ccncc1 + [H]	4.833
C-H	C=CC(CF)SC=Cc1[c]cncc1 + [H]	4.806
C-F	[CH2]C(C=C)SC=Cc1ccncc1 + [F]	4.804
C-H	C=[C]C(CF)SC=Cc1ccncc1 + [H]	4.753
C-H	C=CC(CF)SC=Cc1c[c]ncc1 + [H]	4.655
C-H	C=CC(CF)SC=[C]c1ccncc1 + [H]	4.570
C-H	C=CC(CF)S[C]=Cc1ccncc1 + [H]	4.485
C-H	C=CC([CH]F)SC=Cc1ccncc1 + [H]	4.291
C-C	[CH]=C + FC[CH]SC=Cc1ccncc1	4.039
C-S	C=CC([S])CF + [CH]=Cc1ccncc1	3.777
C-H	C=C[C](CF)SC=Cc1ccncc1 + [H]	3.540
C-C	C=C[CH]SC=Cc1ccncc1 + [CH2]F	3.153
C-S	C=C[CH]CF + [S]C=Cc1ccncc1	2.214

**C=CC(CN)SC=Cc1ccc([N+](=O)[O-])cc1**

bond	radicals formed	bond dissociation enthalpy (eV)
C-C	[CH]=CSC(C=C)CN + O=[N+]([O-])c1cc[c]cc1	5.112
C-H	C=CC(CN)SC=Cc1c[c]c([N+](=O)[O-])cc1 + [H]	5.008
C-H	[CH]=CC(CN)SC=Cc1ccc([N+](=O)[O-])cc1 + [H]	4.845
C-H	C=CC(CN)SC=Cc1[c]cc([N+](=O)[O-])cc1 + [H]	4.800
C-H	C=[C]C(CN)SC=Cc1ccc([N+](=O)[O-])cc1 + [H]	4.764
C-H	C=CC(CN)SC=[C]c1ccc([N+](=O)[O-])cc1 + [H]	4.489
C-H	C=CC(CN)S[C]=Cc1ccc([N+](=O)[O-])cc1 + [H]	4.477
N-H	C=CC(C[NH])SC=Cc1ccc([N+](=O)[O-])cc1 + [H]	4.382
C-C	[CH]=C + NC[CH]SC=Cc1ccc([N+](=O)[O-])cc1	4.125
C-H	C=CC([CH]N)SC=Cc1ccc([N+](=O)[O-])cc1 + [H]	3.932
C-S	C=CC([S])CN + [CH]=Cc1ccc([N+](=O)[O-])cc1	3.791
C-N	[CH2]C(C=C)SC=Cc1ccc([N+](=O)[O-])cc1 + [NH2]	3.723
C-H	C=C[C](CN)SC=Cc1ccc([N+](=O)[O-])cc1 + [H]	3.594
C-N	C=CC(CN)SC=Cc1cc[c]cc1 + O=[N+][O-]	3.228
C-C	C=C[CH]SC=Cc1ccc([N+](=O)[O-])cc1 + [CH2]N	2.891
C-S	C=C[CH]CN + O=[N+]([O-])c1ccc(C=C[S])cc1	2.312

**C=CC(CO)SC=CC(=O)OC**

bond	radicals formed	bond dissociation enthalpy (eV)
C-H	C=CC(CO)SC=[C]C(=O)OC + [H]	4.894
C-H	[CH]=CC(CO)SC=CC(=O)OC + [H]	4.828
C-H	C=[C]C(CO)SC=CC(=O)OC + [H]	4.752
C-C	[CH]=CSC(C=C)CO + CO[C]=O	4.620
O-H	C=CC(C[O])SC=CC(=O)OC + [H]	4.610
C-H	C=CC(CO)S[C]=CC(=O)OC + [H]	4.485
C-O	C=CC(CO)SC=C[C]=O + C[O]	4.361
C-H	[CH2]OC(=O)C=CSC(C=C)CO + [H]	4.288
C-C	[CH]=C + COC(=O)C=CS[CH]CO	4.127
C-H	C=CC([CH]O)SC=CC(=O)OC + [H]	4.103
C-O	[CH2]C(C=C)SC=CC(=O)OC + [OH]	4.092
C-S	C=CC([S])CO + [CH]=CC(=O)OC	3.869
C-O	C=CC(CO)SC=CC([O])=O + [CH3]	3.800
C-H	C=C[C](CO)SC=CC(=O)OC + [H]	3.674
C-C	C=C[CH]SC=CC(=O)OC + [CH2]O	3.019
C-S	C=C[CH]CO + COC(=O)C=C[S]	2.517